**Bonds broken and formed (calculated, gas phase, 298.15 K, bond dissociation enthalpies in kJ/mol, machine-learned potential, ±2 kJ/mol)**

COc1ccc(CBCN)cc1 + Cl → COc1ccc(CBCN)cc1Cl + [H][H]: ΔH 72.1 kJ/mol
  broken: C-H in COc1ccc(CBCN)cc1 478.9, Cl-H in Cl 431.1
  formed: C-Cl in COc1ccc(CBCN)cc1Cl 402.5, H-H in [H][H] 435.4

CP(C)BCBr + N → NBr + CBP(C)C: ΔH 103.5 kJ/mol
  broken: Br-C in CP(C)BCBr 257.2, N-H in N 448.6
  formed: Br-N in NBr 217.8, C-H in CBP(C)C 384.5

CS(=O)(=O)CBN + BrBr → CS(=O)(=O)CBBr + NBr: ΔH 132.1 kJ/mol
  broken: B-N in CS(=O)(=O)CBN 602.3, Br-Br in BrBr 192.5
  formed: B-Br in CS(=O)(=O)CBBr 444.9, N-Br in NBr 217.8